# Bond dissociation enthalpy by substituent, calculated (gas phase, 298.15 K, from a machine-learned potential, ±0.03 eV)

substituent	molecule	product	bond dissociation enthalpy (eV)
4-pyridyl	O=P(O)(O)OC(CO)c1ccncc1	O=[P](O)OC(CO)c1ccncc1 + [OH]	5.398
cyano	N#CC(CO)OP(=O)(O)O	N#CC(CO)O[P](=O)O + [OH]	5.421
4-cyanophenyl	N#Cc1ccc(C(CO)OP(=O)(O)O)cc1	N#Cc1ccc(C(CO)O[P](=O)O)cc1 + [OH]	5.428
fluoro	O=P(O)(O)OC(F)CO	O=[P](O)OC(F)CO + [OH]	5.451
dimethylphosphino	CP(C)C(CO)OP(=O)(O)O	CP(C)C(CO)O[P](=O)O + [OH]	5.460